# Computed geometry (gas phase, Å, at the energy minimum)

## c1cc2nncnc2nn1, C5H3N5

13
c1cc2nncnc2nn1
C 0.610 -1.276 2.037
C -0.687 1.382 -1.640
H 0.294 -0.329 -2.517
N -0.884 1.546 0.663
C -0.230 0.351 0.761
N -0.022 -0.133 2.007
N -1.100 2.040 -0.516
N 1.070 -2.010 0.968
H 0.813 -1.724 2.999
C -0.028 0.183 -1.622
C 0.216 -0.364 -0.355
N 0.873 -1.558 -0.225
H -0.925 1.892 -2.561

Rotational constants (GHz): 3.361, 1.364, 0.970

## N#C[C@@H]1C=CCC[C@@H]1Cc1ccccc1, C14H15N

30
N#C[C@@H]1C=CCC[C@@H]1Cc1ccccc1
C 0.778 -3.035 -1.466
C 0.504 -0.892 -0.191
H 0.824 -4.120 -1.361
H 2.074 1.820 -0.291
C 0.888 -2.363 -0.102
H 1.884 -0.239 1.301
C -0.249 4.029 0.807
C -0.487 -2.657 -2.176
C 0.452 1.325 1.026
C -0.656 1.828 1.706
H 1.456 4.198 -0.487
H -1.251 1.165 2.319
H -0.758 -3.231 -3.053
C 0.815 -0.134 1.101
H -0.519 5.072 0.724
C 1.205 2.196 0.236
H -1.184 0.265 -0.869
C -1.004 3.172 1.598
H -2.201 -1.454 -2.328
H 1.633 -2.756 -2.090
H 0.286 -0.605 1.932
N -2.555 -1.371 1.403
H 1.902 -2.460 0.287
C -1.867 -1.105 0.512
H 1.073 -0.433 -1.006
C -0.973 -0.775 -0.608
C -1.285 -1.662 -1.791
C 0.860 3.537 0.125
H -1.866 3.546 2.133
H 0.222 -2.858 0.610

Rotational constants (GHz): 1.173, 0.384, 0.345